Reaction enthalpies from bond strengths (computed, gas phase, 298.15 K, bond dissociation enthalpies in kcal/mol, machine-learned potential, ±0.4 kcal/mol)

CS(=O)CCC1CCC1 + F (hydrogen fluoride) -> FC1CCC1 (fluorocyclobutane) + CCS(C)=O: ΔH 8.5 kcal/mol
  broken: C-C in CS(=O)CCC1CCC1 89.2, F-H in F (hydrogen fluoride) 136.3
  formed: C-F in FC1CCC1 (fluorocyclobutane) 116.7, C-H in CCS(C)=O 100.3

CC(C)(C)CCl + BrBr (bromine) -> Br (hydrogen bromide) + CC(C)(CCl)CBr: ΔH -11.1 kcal/mol
  broken: H-C in CC(C)(C)CCl 102.2, Br-Br in BrBr (bromine) 46.0
  formed: H-Br in Br (hydrogen bromide) 87.2, C-Br in CC(C)(CCl)CBr 72.1

CC(C)CCl + OO (hydrogen peroxide) -> CC(O)CCl + CO (methanol): ΔH -49.6 kcal/mol
  broken: C-C in CC(C)CCl 87.5, O-O in OO (hydrogen peroxide) 50.1
  formed: C-O in CC(O)CCl 95.4, C-O in CO (methanol) 91.8

CCl (chloromethane) + F (hydrogen fluoride) -> CF (fluoromethane) + Cl (hydrogen chloride): ΔH 6.6 kcal/mol
  broken: C-Cl in CCl (chloromethane) 83.6, F-H in F (hydrogen fluoride) 136.3
  formed: C-F in CF (fluoromethane) 110.3, Cl-H in Cl (hydrogen chloride) 103.0